**Enthalpies of isomers, calculated (gas phase, 298.15 K)**

C13H12O (±3 kJ/mol)

isomer	ΔH relative to the lowest isomer listed (kJ/mol)
c1ccc2c3c(ccc2c1)OCCC3	30
c1ccc2cc3c(cc2c1)CCOC3	51
c1ccc(-c2cocc2C2CC2)cc1	194
OC(c1ccccc1)c1ccccc1	62
Cc1ccccc1Oc1ccccc1	72
C=Cc1cocc1Cc1ccccc1	167
C=Cc1cccc2cc(OC)ccc12	118
CC(=O)c1ccc2ccc(C)cc2c1	0

C8H7FN2O3 (±3 kJ/mol)

isomer	ΔH relative to the lowest isomer listed (kJ/mol)
O=C(NC[N+](=O)[O-])c1cccc(F)c1	380
O=[N+]([O-])/C(Cc1ccc(F)cc1)=N/O	596
O=[N+]([O-])c1ccc(/C(CF)=N/O)cc1	584
COC(=O)c1cc(F)cc(C(N)=O)n1	90
O=[N+]([O-])C/C(=N\O)c1ccc(F)cc1	574
O=C(O)NC(=O)Nc1ccc(F)cc1	0
NC(=O)c1c(F)cc(C=O)cc1NO	275
COc1cc(O)nc2[nH]c(F)c(O)c12	203
CC(=O)OC(=O)c1cnnc(F)c1C	225
O=C(C[N+](=O)[O-])Nc1cccc(F)c1	390
O=N[C@@H](F)Cc1ccc([N+](=O)[O-])cc1	641

C7H10O4 (±0.9 kJ/mol)

isomer	ΔH relative to the lowest isomer listed (kJ/mol)
COC(=O)/C=C(/C)C(=O)OC	8
COC(=O)/C=C(\C)C(=O)OC	0

C6H8BrNOS (±0.8 kJ/mol)

isomer	ΔH relative to the lowest isomer listed (kJ/mol)
C=C[C@@H](Br)S/C=C/C(N)=O	4
C=C[C@@H](Br)S/C=C\C(N)=O	0

C4H4N2O (±0.7 kJ/mol)

isomer	ΔH relative to the lowest isomer listed (kJ/mol)
N#C/C=N\CC=O	0
N#C/C=N/CC=O	2

C11H11ClN2O (±1 kJ/mol)

isomer	ΔH relative to the lowest isomer listed (kJ/mol)
CO/C(Cc1ccc(C#N)cc1)=N\CCl	18
CO/C(Cc1ccc(C#N)cc1)=N/CCl	0

C7H9Cl (±0.8 kJ/mol)

isomer	ΔH relative to the lowest isomer listed (kJ/mol)
Cl/C=C\C=C/C1CC1	7
Cl/C=C/C=C\C1CC1	9
Cl/C=C/C=C/C1CC1	2
Cl/C=C\C=C\C1CC1	0

C13H18OSi (±1 kJ/mol)

isomer	ΔH relative to the lowest isomer listed (kJ/mol)
C[Si](C)(C)/C=C/C=C\C=C/c1ccco1	15
C[Si](C)(C)/C=C/C=C/C=C/c1ccco1	0
C[Si](C)(C)/C=C/C=C/C=C\c1ccco1	7
C[Si](C)(C)/C=C/C=C\C=C\c1ccco1	11